# Computed enthalpies of isomers (isolated molecules, 298.15 K)

## C6H13NOSi (±0.8 kJ/mol)

| isomer | ΔH relative to the lowest isomer listed (kJ/mol) |
| --- | --- |
| C[Si](C)(C)[C@@H]1N[C@@H]1C=O | 7.3 |
| C[Si](C)(C)[C@@H]1N[C@H]1C=O | 0.0 |

## C8H13Cl (±0.8 kJ/mol)

| isomer | ΔH relative to the lowest isomer listed (kJ/mol) |
| --- | --- |
| CC(C)/C(=C/Cl)C1CC1 | 3.2 |
| CC(C)/C(=C\Cl)C1CC1 | 0.0 |

## C12H8N4O (±1.1 kJ/mol)

| isomer | ΔH relative to the lowest isomer listed (kJ/mol) |
| --- | --- |
| C(=C/c1coc2cnccc12)/c1cnncn1 | 15.8 |
| C(=C\c1coc2cnccc12)/c1cnncn1 | 0.0 |

## C9H10O3S (±2 kJ/mol)

| isomer | ΔH relative to the lowest isomer listed (kJ/mol) |
| --- | --- |
| CS(=O)(=O)[C@@H]1C=C(c2ccco2)C1 | 248.8 |
| O=C(O)[C@@H](C[C@H]1CO1)c1cccs1 | 119.1 |
| O=C[C@@H](O)CC(=O)Cc1cccs1 | 95.4 |
| CS[C@@H]1C(=O)OC[C@H]1c1ccco1 | 88.1 |
| CC(=O)O[C@@H](C=O)Cc1cccs1 | 54.1 |
| C[S@@](=O)c1ccc(CC(=O)O)cc1 | 51.5 |
| O=C(O)C[C@@H](O)/C=C/c1cccs1 | 38.8 |
| CSc1c(O)cccc1OC(C)=O | 0.0 |

## C17H24S2 (±3 kJ/mol)

| isomer | ΔH relative to the lowest isomer listed (kJ/mol) |
| --- | --- |
| c1ccc(CC[C@@]23CCCCS[C@H]2CSCC3)cc1 | 17.0 |
| SC[C@@H](c1ccccc1)[C@@]12CCCC[C@@H]1CCSC2 | 0.0 |

## C11H14N2OS (±1 kJ/mol)

| isomer | ΔH relative to the lowest isomer listed (kJ/mol) |
| --- | --- |
| Cc1ccc(C[C@@](N)(C#N)[S@@](C)=O)cc1 | 4.2 |
| Cc1ccc(C[C@@](N)(C#N)[S@](C)=O)cc1 | 0.0 |

## C6H9NO3 (±1.9 kJ/mol)

| isomer | ΔH relative to the lowest isomer listed (kJ/mol) |
| --- | --- |
| O=C1CCCC[C@@H]1[N+](=O)[O-] | 342.2 |
| O=C1CCC([N+](=O)[O-])CC1 | 329.6 |
| NC(=O)[C@@H]1C[C@@H](C=O)CO1 | 103.8 |
| COC[C@@H]1CC(=O)NC1=O | 49.9 |
| N[C@@H]1CC[C@@H](C(=O)O)C1=O | 46.7 |
| O=C1C[C@@H](CCO)C(=O)N1 | 8.7 |
| CC[C@@H]1C(=O)NC(=O)[C@H]1O | 7.1 |
| C[C@@H]1C(=O)NC(=O)[C@H]1CO | 0.0 |

## C5H7N (±1.2 kJ/mol)

| isomer | ΔH relative to the lowest isomer listed (kJ/mol) |
| --- | --- |
| C=CC=C=CN | 162.2 |
| C#CCCC=N | 161.6 |
| CC#CCC=N | 143.7 |
| C#CCC(C)=N | 142.2 |
| CC#CC(C)=N | 123.0 |
| C=C/C=C/C=N | 79.8 |
| C=C(C)CC#N | 13.7 |
| C/C=C(/C)C#N | 0.0 |